Electron affinities of radicals, calculated (isolated molecules, 298.15 K, ±2 kJ/mol)

| radical | anion | electron affinity (kJ/mol) |
| --- | --- | --- |
| CO[CH]C(=O)c1cccc(C=O)c1 | CO[CH-]C(=O)c1cccc(C=O)c1 | 198 |
| CO[CH]C(=O)c1cccc(CN)c1 | CO[CH-]C(=O)c1cccc(CN)c1 | 174 |
| COCC(=O)c1cccc(C[NH])c1 | COCC(=O)c1cccc(C[NH-])c1 | 129 |
| CO[CH]C(=O)c1cccc(CO)c1 | CO[CH-]C(=O)c1cccc(CO)c1 | 179 |
| COCC(=O)c1cccc(C[O])c1 | COCC(=O)c1cccc(C[O-])c1 | 242 |